Proton affinities (computed, gas phase, 298.15 K, ±3 kJ/mol):

CC(=O)Oc1cccc(NC(=O)CS)c1

ion formed: atom | proton affinity (kJ/mol)
CC(=O)Oc1cccc(NC(=[OH+])CS)c1: O | 896
CC(=[OH+])Oc1cccc(NC(=O)CS)c1: O | 871
CC(=O)Oc1cccc(NC(=O)C[SH2+])c1: S | 821
CC(=O)[OH+]c1cccc(NC(=O)CS)c1: O | 776

CC(=O)c1cccc(NC(=O)CC(=O)O)c1

CC(=O)c1cccc(NC(=[OH+])CC(=O)O)c1: O | 890
CC(=[OH+])c1cccc(NC(=O)CC(=O)O)c1: O | 880

CC(=O)c1cccc(NC(=O)CC(C)(C)C)c1

CC(=O)c1cccc(NC(=[OH+])CC(C)(C)C)c1: O | 899
CC(=[OH+])c1cccc(NC(=O)CC(C)(C)C)c1: O | 878